## Conformers of O=C(OCF)[C@H](O)F, computed (gas phase, atoms numbered as in the SMILES, hydrogens last, ±0.004 eV)

conformer,shape,ΔE (eV)
1,O1-C2-O3-C4 0°; C2-O3-C4-F5 -83°; O1-C2-C6-O7 18°; C2-C6-O7-H12 -28°; hydrogen bond O7-H···O1 2.18 Å,0.000
2,O1-C2-O3-C4 4°; C2-O3-C4-F5 81°; O1-C2-C6-O7 19°; C2-C6-O7-H12 -30°; hydrogen bond O7-H···O1 2.19 Å,0.013
3,O1-C2-O3-C4 2°; C2-O3-C4-F5 -180°; O1-C2-C6-O7 21°; C2-C6-O7-H12 -31°; hydrogen bond O7-H···O1 2.20 Å,0.065
4,O1-C2-O3-C4 -3°; C2-O3-C4-F5 -83°; O1-C2-C6-O7 -136°; C2-C6-O7-H12 -48°,0.083